## Enthalpies of isomers of C12H18N4O (computed, gas phase, 298.15 K, from a machine-learned potential, ±0.3 kcal/mol)

isomer: relative enthalpy (kcal/mol)
- O=C(N[C@H]1CC[C@@H]2CCN[C@H]2C1)c1c[nH]cn1: 2.5
- O=C(N[C@H]1CC[C@H]2CCN[C@@H]2C1)c1c[nH]cn1: 3.3
- O=C(N[C@H]1CC[C@H]2CCN[C@H]2C1)c1c[nH]cn1: 0.0
- O=C(N[C@H]1CC[C@@H]2CCN[C@@H]2C1)c1c[nH]cn1: 2.3